## Calculated conformers (isolated molecules, atoms numbered as in the SMILES, hydrogens last, machine-learned potential, ±0.1 kcal/mol)

### C[C@@H]1[C@@H](/C=C(\C=O)C(F)(F)/C=N\c2nc[nH]n2)CC[C@@H]1C(F)(F)F

conformer: shape | ΔE (kcal/mol)
1: C2-C3-C4-C5 -79°; C4-C5-C6-O7 14°; C4-C5-C8-F9 -149°; C5-C8-C11-N12 -53°; C11-N12-C13-N14 -23° | 0.00
2: C2-C3-C4-C5 -82°; C4-C5-C6-O7 8°; C4-C5-C8-F9 126°; C5-C8-C11-N12 -93°; C11-N12-C13-N14 58° | 0.07
3: C2-C3-C4-C5 -85°; C4-C5-C6-O7 171°; C4-C5-C8-F9 3°; C5-C8-C11-N12 94°; C11-N12-C13-N14 -51° | 0.30
4: C2-C3-C4-C5 -146°; C4-C5-C6-O7 -19°; C4-C5-C8-F9 -159°; C5-C8-C11-N12 91°; C11-N12-C13-N14 133° | 3.52

### C[C@@H]1[C@H](/C=C(/C=O)C(F)(F)/C=N\c2nc[nH]n2)CC[C@H]1C(F)(F)F

1: C2-C3-C4-C5 112°; C4-C5-C6-O7 6°; C4-C5-C8-F9 62°; C5-C8-C11-N12 -37°; C11-N12-C13-N14 -40° | 0.00
2: C2-C3-C4-C5 118°; C4-C5-C6-O7 -6°; C4-C5-C8-F9 -175°; C5-C8-C11-N12 33°; C11-N12-C13-N14 44° | 0.42
3: C2-C3-C4-C5 92°; C4-C5-C6-O7 -172°; C4-C5-C8-F9 -6°; C5-C8-C11-N12 -101°; C11-N12-C13-N14 60° | 1.68
4: C2-C3-C4-C5 117°; C4-C5-C6-O7 -167°; C4-C5-C8-F9 -41°; C5-C8-C11-N12 86°; C11-N12-C13-N14 132° | 1.75
5: C2-C3-C4-C5 123°; C4-C5-C6-O7 -180°; C4-C5-C8-F9 109°; C5-C8-C11-N12 51°; C11-N12-C13-N14 41° | 2.98

### C[C@@H]1[C@H](/C=C(\C=O)C(F)(F)/C=N/c2nc[nH]n2)CC[C@H]1C(F)(F)F

1: C2-C3-C4-C5 81°; C4-C5-C6-O7 -7°; C4-C5-C8-F9 -125°; C5-C8-C11-N12 3°; C11-N12-C13-N14 2° | 0.00
2: C2-C3-C4-C5 104°; C4-C5-C6-O7 -12°; C4-C5-C8-F9 -121°; C5-C8-C11-N12 3°; C11-N12-C13-N14 0° | 0.11
3: C2-C3-C4-C5 116°; C4-C5-C6-O7 176°; C4-C5-C8-F9 2°; C5-C8-C11-N12 36°; C11-N12-C13-N14 -4° | 0.64
4: C2-C3-C4-C5 143°; C4-C5-C6-O7 19°; C4-C5-C8-F9 -132°; C5-C8-C11-N12 2°; C11-N12-C13-N14 2° | 1.04
5: C2-C3-C4-C5 148°; C4-C5-C6-O7 18°; C4-C5-C8-F9 -135°; C5-C8-C11-N12 88°; C11-N12-C13-N14 1° | 2.22

### C[C@@H]1[C@@H](/C=N\O)CN[C@@H]1O

1: C2-C3-C4-N5 -154°; C4-N5-O6-H17 177°; N8-C9-O10-H22 25° | 0.00
2: C2-C3-C4-N5 66°; C4-N5-O6-H17 -180°; N8-C9-O10-H22 45° | 0.42
3: C2-C3-C4-N5 -99°; C4-N5-O6-H17 -178°; N8-C9-O10-H22 177° | 0.56
4: C2-C3-C4-N5 -104°; C4-N5-O6-H17 -179°; N8-C9-O10-H22 -63° | 1.06
5: C2-C3-C4-N5 57°; C4-N5-O6-H17 -179°; N8-C9-O10-H22 -46° | 2.53

### C[C@@H]1[C@H](/C=N/O)CN[C@@H]1O

1: C2-C3-C4-N5 119°; C4-N5-O6-H17 180°; N8-C9-O10-H22 45° | 0.00
2: C2-C3-C4-N5 -75°; C4-N5-O6-H17 180°; N8-C9-O10-H22 -68°; hydrogen bond O10-H···N5 2.08 Å | 0.02
3: C2-C3-C4-N5 117°; C4-N5-O6-H17 180°; N8-C9-O10-H22 -36° | 1.01
4: C2-C3-C4-N5 -119°; C4-N5-O6-H17 180°; N8-C9-O10-H22 -17° | 1.11
5: C2-C3-C4-N5 -124°; C4-N5-O6-H17 -180°; N8-C9-O10-H22 -36° | 1.24

### C[C@@H]1[C@H](/C=N/O)CN[C@H]1O

1: C2-C3-C4-N5 -117°; C4-N5-O6-H17 180°; N8-C9-O10-H22 -31° | 0.00
2: C2-C3-C4-N5 121°; C4-N5-O6-H17 180°; N8-C9-O10-H22 -32° | 0.35
3: C2-C3-C4-N5 119°; C4-N5-O6-H17 -179°; N8-C9-O10-H22 -173° | 1.50
4: C2-C3-C4-N5 117°; C4-N5-O6-H17 -179°; N8-C9-O10-H22 -72° | 1.71
5: C2-C3-C4-N5 120°; C4-N5-O6-H17 -180°; N8-C9-O10-H22 44° | 1.96